**Calculated bond dissociation enthalpies (gas phase, 298.15 K, some bonds left out, ±0.5 kcal/mol)**

C#CC1COC(CO)C1

bond	radicals formed	bond dissociation enthalpy (kcal/mol)
C-H	[C]#CC1COC(CO)C1 + hydrogen atom ([H])	133.4
C-C	[C]#C + OCC1C[CH]CO1	122.9
O-H	C#CC1COC(C[O])C1 + hydrogen atom ([H])	107.0
C-H	C#CC1[CH]C(CO)OC1 + hydrogen atom ([H])	100.0
C-O	C#CC1COC([CH2])C1 + hydroxyl radical ([OH])	97.0
C-H	C#CC1[CH]OC(CO)C1 + hydrogen atom ([H])	96.0
C-H	C#CC1COC([CH]O)C1 + hydrogen atom ([H])	95.3
C-H	C#CC1CO[C](CO)C1 + hydrogen atom ([H])	94.2
C-H	C#C[C]1COC(CO)C1 + hydrogen atom ([H])	86.6
C-C	C#CC1C[CH]OC1 + [CH2]O	84.7

C#CCCC[N+](C)(C)[O-]

bond	radicals formed	bond dissociation enthalpy (kcal/mol)
C-H	[C]#CCCC[N+](C)(C)[O-] + hydrogen atom ([H])	132.7
C-C	[C]#C + [CH2]CC[N+](C)(C)[O-]	125.3
C-H	C#CCCC[N+]([CH2])(C)[O-] + hydrogen atom ([H])	101.8
C-H	C#CCC[CH][N+](C)(C)[O-] + hydrogen atom ([H])	99.8
C-H	C#CC[CH]C[N+](C)(C)[O-] + hydrogen atom ([H])	98.5
C-C	C#CC[CH2] + [CH2][N+](C)(C)[O-]	91.6
C-H	C#C[CH]CC[N+](C)(C)[O-] + hydrogen atom ([H])	89.3
C-C	C#C[CH2] + [CH2]C[N+](C)(C)[O-]	78.7

OC(O)COC(F)(F)F

bond	radicals formed	bond dissociation enthalpy (kcal/mol)
C-F	OC(O)CO[C](F)F + fluorine atom ([F])	128.2
O-H	[O]C(O)COC(F)(F)F + hydrogen atom ([H])	107.9
C-O	[O]CC(O)O + F[C](F)F	103.7
C-H	OC(O)[CH]OC(F)(F)F + hydrogen atom ([H])	101.4
C-O	hydroxyl radical ([OH]) + O[CH]COC(F)(F)F	98.8
C-O	[CH2]C(O)O + [O]C(F)(F)F	98.6
C-H	O[C](O)COC(F)(F)F + hydrogen atom ([H])	96.2
C-C	O[CH]O + [CH2]OC(F)(F)F	90.9

CB(C)CN

bond	radicals formed	bond dissociation enthalpy (kcal/mol)
C-B	methyl radical ([CH3]) + C[B]CN	104.0
N-H	CB(C)C[NH] + hydrogen atom ([H])	97.9
C-H	[CH2]B(C)CN + hydrogen atom ([H])	96.3
C-B	C[B]C + [CH2]N	93.1
C-N	[CH2]B(C)C + amino radical ([NH2])	77.3
C-H	CB(C)[CH]N + hydrogen atom ([H])	74.2

CS(=O)(=O)CC=NO

bond	radicals formed	bond dissociation enthalpy (kcal/mol)
C-H	CS(=O)(=O)C[C]=NO + hydrogen atom ([H])	107.2
C-H	[CH2]S(=O)(=O)CC=NO + hydrogen atom ([H])	104.6
C-C	[CH2]S(C)(=O)=O + [CH]=NO	99.5
C-H	CS(=O)(=O)[CH]C=NO + hydrogen atom ([H])	89.3
O-H	CS(=O)(=O)CC=N[O] + hydrogen atom ([H])	84.7
C-S	methyl radical ([CH3]) + O=[S](=O)CC=NO	73.3
N-O	CS(=O)(=O)CC=[N] + hydroxyl radical ([OH])	63.1
C-S	C[S](=O)=O + [CH2]C=NO	57.0

CC(C)(C)CCC=O

bond	radicals formed	bond dissociation enthalpy (kcal/mol)
C-H	[CH2]C(C)(C)CCC=O + hydrogen atom ([H])	102.3
C-H	CC(C)(C)[CH]CC=O + hydrogen atom ([H])	99.6
C-H	CC(C)(C)C[CH]C=O + hydrogen atom ([H])	89.5
C-H	CC(C)(C)CC[C]=O + hydrogen atom ([H])	89.1
C-C	methyl radical ([CH3]) + C[C](C)CCC=O	87.1
C-C	tert-butyl radical (C[C](C)C) + [CH2]CC=O	85.8
C-C	[CH2]CC(C)(C)C + formyl radical ([CH]=O)	83.2
C-C	[CH2]C(C)(C)C + [CH2]C=O	82.5

CN(C)N1CCCO1

bond	radicals formed	bond dissociation enthalpy (kcal/mol)
C-H	CN(C)N1C[CH]CO1 + hydrogen atom ([H])	98.6
C-H	[CH2]N(C)N1CCCO1 + hydrogen atom ([H])	95.9
C-H	CN(C)N1[CH]CCO1 + hydrogen atom ([H])	92.9
C-N	methyl radical ([CH3]) + C[N]N1CCCO1	65.7
N-N	C[N]C + C1C[N]OC1	46.5

dihydroxyborylcyclohexane (OB(O)C1CCCCC1)

bond	radicals formed	bond dissociation enthalpy (kcal/mol)
B-O	hydroxyl radical ([OH]) + O[B]C1CCCCC1	148.7
O-H	[O]B(O)C1CCCCC1 + hydrogen atom ([H])	112.5
C-B	O[B]O + [CH]1CCCCC1	99.8
C-H	OB(O)C1C[CH]CCC1 + hydrogen atom ([H])	99.1
C-H	OB(O)C1CC[CH]CC1 + hydrogen atom ([H])	99.0
C-H	OB(O)C1[CH]CCCC1 + hydrogen atom ([H])	97.9
C-H	OB(O)[C]1CCCCC1 + hydrogen atom ([H])	90.4